**Computed dissociation curves of ClC(Cl)Cl (chloroform) and CCCC (butane), Cl···C (gas phase, molecules kept rigid in the shapes that they have in contact, zero with the same shapes far apart, from a machine-learned potential, ±0.4 kJ/mol)**

{"distance_angstrom": 3.57, "interaction_energy_kj_per_mol": -4}
{"distance_angstrom": 3.77, "interaction_energy_kj_per_mol": -10}
{"distance_angstrom": 3.97, "interaction_energy_kj_per_mol": -12}
{"distance_angstrom": 4.17, "interaction_energy_kj_per_mol": -11}
{"distance_angstrom": 4.37, "interaction_energy_kj_per_mol": -9}
{"distance_angstrom": 4.67, "interaction_energy_kj_per_mol": -7}
{"distance_angstrom": 4.97, "interaction_energy_kj_per_mol": -5}
{"distance_angstrom": 5.47, "interaction_energy_kj_per_mol": -3}
{"distance_angstrom": 5.97, "interaction_energy_kj_per_mol": -2}
{"distance_angstrom": 6.97, "interaction_energy_kj_per_mol": -1}
{"distance_angstrom": 7.97, "interaction_energy_kj_per_mol": 0}
{"distance_angstrom": 9.97, "interaction_energy_kj_per_mol": 0}